Computed conformers of CC(=O)O[C@H](F)CCO (gas phase, atoms numbered as in the SMILES, hydrogens last, machine-learned potential, ±0.1 kcal/mol):

conformer: shape, relative energy (kcal/mol)
- 1: C1-C2-O4-C5 178°; C2-O4-C5-F6 -82°; O4-C5-C7-C8 56°; C5-C7-C8-O9 -76°; C7-C8-O9-H18 56°, 0.00
- 2: C1-C2-O4-C5 178°; C2-O4-C5-F6 -81°; O4-C5-C7-C8 175°; C5-C7-C8-O9 -76°; C7-C8-O9-H18 55°, 0.07
- 3: C1-C2-O4-C5 179°; C2-O4-C5-F6 -82°; O4-C5-C7-C8 -65°; C5-C7-C8-O9 -60°; C7-C8-O9-H18 179°, 0.15
- 4: C1-C2-O4-C5 173°; C2-O4-C5-F6 -137°; O4-C5-C7-C8 -84°; C5-C7-C8-O9 68°; C7-C8-O9-H18 -85°; hydrogen bond O9-H···O3 2.04 Å, 0.72
- 5: C1-C2-O4-C5 177°; C2-O4-C5-F6 -81°; O4-C5-C7-C8 -177°; C5-C7-C8-O9 64°; C7-C8-O9-H18 72°, 0.75